Calculated reaction enthalpies from bond strengths (isolated molecules, 298.15 K, bond dissociation enthalpies in kcal/mol, ±0.5 kcal/mol)

C#CN1CCCC1 + BrBr (bromine) -> C#CN1CCCC1Br + Br (hydrogen bromide)
Broken: C-H in C#CN1CCCC1 91.3, Br-Br in BrBr (bromine) 46.0
Formed: C-Br in C#CN1CCCC1Br 67.1, H-Br in Br (hydrogen bromide) 87.2
ΔH = 137.3 - 154.3 = -17.0 kcal/mol

C1CC(C2CC2)CN1 + [H][H] (hydrogen) -> C1CCNC1 (pyrrolidine) + C1CC1 (cyclopropane)
Broken: C-C in C1CC(C2CC2)CN1 95.9, H-H in [H][H] (hydrogen) 104.1
Formed: C-H in C1CCNC1 (pyrrolidine) 97.3, C-H in C1CC1 (cyclopropane) 108.7
ΔH = 200.0 - 206.0 = -6.0 kcal/mol

C1CCN(C2CC2)C1 + Br (hydrogen bromide) -> BrN1CCCC1 + C1CC1 (cyclopropane)
Broken: N-C in C1CCN(C2CC2)C1 88.3, Br-H in Br (hydrogen bromide) 87.2
Formed: N-Br in BrN1CCCC1 45.2, C-H in C1CC1 (cyclopropane) 108.7
ΔH = 175.5 - 153.9 = 21.6 kcal/mol

C=CC1CCN(Br)C1 + Cl (hydrogen chloride) -> C=CCl (vinyl chloride) + BrN1CCCC1
Broken: C-C in C=CC1CCN(Br)C1 98.5, Cl-H in Cl (hydrogen chloride) 103.0
Formed: C-Cl in C=CCl (vinyl chloride) 94.6, C-H in BrN1CCCC1 98.0
ΔH = 201.5 - 192.6 = 8.9 kcal/mol

C=CC1CCN(C)C1 + Cl (hydrogen chloride) -> CCl (chloromethane) + C=CC1CCNC1
Broken: C-N in C=CC1CCN(C)C1 77.1, Cl-H in Cl (hydrogen chloride) 103.0
Formed: C-Cl in CCl (chloromethane) 83.6, N-H in C=CC1CCNC1 91.1
ΔH = 180.1 - 174.7 = 5.4 kcal/mol

C=CC1CCN(C=O)C1 + ClCl (chlorine) -> C=CCl (vinyl chloride) + O=CN1CCC(Cl)C1
Broken: C-C in C=CC1CCN(C=O)C1 99.4, Cl-Cl in ClCl (chlorine) 57.8
Formed: C-Cl in C=CCl (vinyl chloride) 94.6, C-Cl in O=CN1CCC(Cl)C1 83.6
ΔH = 157.2 - 178.2 = -21.0 kcal/mol

C=CC1CCN(Cl)C1 + OO (hydrogen peroxide) -> C=CO (vinyl alcohol) + OC1CCN(Cl)C1
Broken: C-C in C=CC1CCN(Cl)C1 98.4, O-O in OO (hydrogen peroxide) 50.1
Formed: C-O in C=CO (vinyl alcohol) 109.7, C-O in OC1CCN(Cl)C1 94.2
ΔH = 148.5 - 203.9 = -55.4 kcal/mol

C=CN1CCC(C)C1 + CCl (chloromethane) -> C=CC (propene) + CC1CCN(Cl)C1
Broken: C-N in C=CN1CCC(C)C1 94.8, C-Cl in CCl (chloromethane) 83.6
Formed: C-C in C=CC (propene) 101.1, N-Cl in CC1CCN(Cl)C1 55.4
ΔH = 178.4 - 156.5 = 21.9 kcal/mol